Computed reaction enthalpies from bond strengths (isolated molecules, 298.15 K, bond dissociation enthalpies in kcal/mol, machine-learned potential, ±0.5 kcal/mol)

C=CCC(Br)C=C + BrBr (bromine) -> Br (hydrogen bromide) + C=CC(Br)C(Br)C=C; broken H-C in C=CCC(Br)C=C 85.1, Br-Br in BrBr (bromine) 46.0; formed H-Br in Br (hydrogen bromide) 87.2, C-Br in C=CC(Br)C(Br)C=C 55.1; ΔH 131.1 - 142.3 = -11.2 kcal/mol

C=CCCCBr + OO (hydrogen peroxide) -> OCBr + C=CCCO; broken C-C in C=CCCCBr 90.7, O-O in OO (hydrogen peroxide) 50.1; formed C-O in OCBr 95.0, C-O in C=CCCO 95.5; ΔH 140.8 - 190.5 = -49.7 kcal/mol

CC#CCC(Br)CCO + [H][H] (hydrogen) -> C (methane) + C#CCC(Br)CCO; broken C-C in CC#CCC(Br)CCO 125.5, H-H in [H][H] (hydrogen) 104.1; formed C-H in C (methane) 104.7, C-H in C#CCC(Br)CCO 133.5; ΔH 229.6 - 238.2 = -8.6 kcal/mol

CC#CCC(Br)COC + Cl (hydrogen chloride) -> COCC(Br)CC#CCCl + [H][H] (hydrogen); broken C-H in CC#CCC(Br)COC 90.9, Cl-H in Cl (hydrogen chloride) 103.0; formed C-Cl in COCC(Br)CC#CCCl 69.9, H-H in [H][H] (hydrogen) 104.1; ΔH 193.9 - 174.0 = 19.9 kcal/mol